A relaxed molecule: calculated positions (Å); atoms in the order of the SMILES, hydrogens last

## C#CC[SiH2]OCB(O)O

Bonds of each atom but hydrogen, with their lengths:
C1: C2 1.207, H10 1.061
C2: C1 1.207, C3 1.456
C3: C2 1.456, Si4 1.878, H11 1.091, H12 1.094
Si4: C3 1.878, O5 1.636, H13 1.471, H14 1.477
O5: Si4 1.636, C6 1.438
C6: O5 1.438, B7 1.587, H15 1.097, H16 1.094
B7: C6 1.587, O8 1.350, O9 1.362
O8: B7 1.350, H17 0.961
O9: B7 1.362, H18 0.957

Angles: C1–C2–C3 178°, C2–C3–Si4 112°, C3–Si4–O5 112°, Si4–O5–C6 123°, O5–C6–B7 109°, C6–B7–O8 120°, C6–B7–O9 123°, O8–B7–O9 118°

atom x y z
C1 2.271 -0.819 1.926
C2 1.321 -1.459 1.547
C3 0.179 -2.202 1.034
Si4 -0.326 -1.643 -0.686
O5 -0.925 -0.121 -0.691
C6 -0.099 1.042 -0.513
B7 -0.978 2.336 -0.778
O8 -2.274 2.202 -1.132
O9 -0.482 3.599 -0.665
H10 3.109 -0.272 2.279
H11 -0.675 -2.097 1.705
H12 0.420 -3.268 0.987
H13 -1.417 -2.509 -1.160
H14 0.856 -1.728 -1.568
H15 0.753 0.999 -1.203
H16 0.321 1.045 0.497
H17 -2.493 1.267 -1.173
H18 0.439 3.628 -0.406